## Computed effects of one substituent (gas phase)

### Length of the C#C bond

substituent	molecule	length of the C#C bond (Å)
cyano	N#CCC#CC[N+](=O)[O-]	1.202
nitro	O=[N+]([O-])CC#CC[N+](=O)[O-]	1.202
trifluoromethyl	O=[N+]([O-])CC#CCC(F)(F)F	1.202
methoxycarbonyl	COC(=O)CC#CC[N+](=O)[O-]	1.203
chloro	O=[N+]([O-])CC#CCCl	1.204
acetamido	CC(=O)NCC#CC[N+](=O)[O-]	1.204
hydroxy	O=[N+]([O-])CC#CCO	1.205
hydroxymethyl	O=[N+]([O-])CC#CCCO	1.205
benzyl	O=[N+]([O-])CC#CCCc1ccccc1	1.205
methyl	CCC#CC[N+](=O)[O-]	1.205
dimethylamino	CN(C)CC#CC[N+](=O)[O-]	1.206
amino	NCC#CC[N+](=O)[O-]	1.206

### Length of the C-N bond

substituent	molecule	length of the C-N bond (Å)
dimethylamino	CCNS(=O)(=O)CN(C)C	1.464
tert-butyl	CCNS(=O)(=O)CC(C)(C)C	1.464
hydroxy	CCNS(=O)(=O)CO	1.464
ethynyl	C#CCS(=O)(=O)NCC	1.464
H	CCNS(C)(=O)=O	1.464
chloro	CCNS(=O)(=O)CCl	1.464
aminomethyl	CCNS(=O)(=O)CCN	1.464
cyano	CCNS(=O)(=O)CC#N	1.465
hydroxymethyl	CCNS(=O)(=O)CCO	1.465
carboxy	CCNS(=O)(=O)CC(=O)O	1.465
methoxycarbonyl	CCNS(=O)(=O)CC(=O)OC	1.466
methylsulfonyl	CCNS(=O)(=O)CS(C)(=O)=O	1.468

### Length of the C=O bond

substituent	molecule	length of the C=O bond (Å)
nitro	O=C(NC[N+](=O)[O-])c1ccccc1	1.214
cyano	N#CCNC(=O)c1ccccc1	1.216
acetoxy	CC(=O)OCNC(=O)c1ccccc1	1.217
mercapto	O=C(NCS)c1ccccc1	1.220
vinyl	C=CCNC(=O)c1ccccc1	1.220
H	CNC(=O)c1ccccc1	1.220
cyclopropyl	O=C(NCC1CC1)c1ccccc1	1.221
formyl	O=CCNC(=O)c1ccccc1	1.221
isopropyl	CC(C)CNC(=O)c1ccccc1	1.221
methoxycarbonyl	COC(=O)CNC(=O)c1ccccc1	1.222
benzyl	O=C(NCCc1ccccc1)c1ccccc1	1.222
acetamido	CC(=O)NCNC(=O)c1ccccc1	1.223